# Geometry (computed, gas phase, Å, at the energy minimum)

## COC(=O)[C@H]1CC[C@H](Cc2ccccc2)C1, C14H18O2

34
C14H18O2
H 0.866 2.346 -0.868
H 1.766 0.847 0.952
C 2.345 0.838 -2.434
C -3.111 -1.737 4.057
H -2.970 -2.079 5.076
H -4.046 -1.191 3.961
C 0.239 1.523 -1.219
C -0.885 1.380 1.076
C 0.916 -0.858 -4.100
H -1.924 1.581 0.821
H -0.388 2.333 1.272
C 3.012 0.083 -3.395
C 0.961 0.755 -2.293
C -2.006 -0.337 2.550
H 1.583 -0.718 0.161
H 4.086 0.162 -3.491
H 0.048 -1.497 1.840
H 2.814 -1.356 -4.977
C 1.053 0.049 0.724
O -2.001 -0.876 3.782
C -0.764 0.477 2.313
H -3.119 -2.576 3.367
H 2.906 1.502 -1.788
H -0.763 -0.180 -0.385
C 0.425 -0.488 2.011
C -0.133 0.643 -0.031
H -0.670 1.965 -1.634
H -0.820 -0.173 -3.044
C 0.256 -0.102 -3.139
H 0.353 -1.515 -4.748
H -0.566 1.048 3.218
C 2.299 -0.769 -4.230
H 1.123 -0.542 2.844
O -2.884 -0.539 1.748

Rotational constants (GHz): 1.392, 0.213, 0.207

## Cc1cc2ccc(CO)cc2o1, C10H10O2

22
C10H10O2
H 2.164 2.966 1.602
H -0.350 -3.283 -0.262
C 0.121 1.302 -0.245
C 1.015 0.391 1.819
H 0.797 3.606 0.691
C -0.381 -2.246 -0.545
C 0.703 -0.904 1.442
O 0.513 3.201 2.711
H -0.953 -2.185 -3.785
C 0.092 -1.109 0.201
H -1.533 -3.485 -2.734
H 1.482 0.577 2.776
H -0.111 2.134 -0.897
C -1.513 -2.408 -2.877
C -0.179 -0.002 -0.604
H -0.427 3.016 2.656
C 1.089 2.878 1.453
C 0.733 1.492 0.989
C -0.885 -1.760 -1.704
O -0.776 -0.392 -1.766
H 0.930 -1.737 2.094
H -2.533 -2.053 -3.016

Rotational constants (GHz): 2.912, 0.507, 0.445

## C=C[C@H]1CC[C@H](C(N)=O)C1, C8H13NO

23
C8H13NO
H 0.093 -0.163 2.335
H -2.525 0.939 -3.575
C 1.253 0.945 0.841
H 0.290 -2.334 2.865
C 0.395 1.636 -0.221
O 2.004 -1.785 0.278
H 2.177 0.589 0.389
C -1.668 0.598 -3.011
C 1.230 -1.566 1.191
H -0.326 2.315 0.244
C -0.363 0.480 -0.877
H -1.647 0.116 0.813
H -0.935 -0.004 -3.532
N 0.983 -2.488 2.160
H -2.269 1.512 -1.230
C 0.435 -0.280 1.306
H 0.339 -0.105 -1.476
H -1.053 -1.372 0.080
H 1.392 -3.400 2.064
C -1.515 0.905 -1.724
C -0.779 -0.351 0.342
H 1.508 1.602 1.670
H 0.983 2.211 -0.933

Rotational constants (GHz): 2.532, 0.771, 0.708